Tautomers, computed (isolated molecules, 298.15 K, ±0.5 to 1 kcal/mol):

tautomer A: tautomer B; ΔH (A to B) (kcal/mol); ΔG (A to B) (kcal/mol)
- C=C(O)n1nnnc1C(=N)O: CC(=O)n1nnnc1C(N)=O; -28.1; -29.5
- CC(=O)n1nnnc1C(=N)O: CC(=O)n1nnnc1C(N)=O; -13.0; -13.3
- C=C(O)n1nn[nH]c1=NS(=O)(=O)C1CC(C)CC1C(=O)O: CC(=O)n1nnnc1NS(=O)(=O)C1CC(C)CC1C(=O)O; -17.3; -17.8
- C=C(O)n1nnnc1NS(=O)(=O)C1CC(C)CC1C(=O)O: CC(=O)n1nnnc1NS(=O)(=O)C1CC(C)CC1C(=O)O; -23.0; -23.8
- C=C(O)n1[nH]nnc1=NS(=O)(=O)C1CC(C)CC1C(=O)O: CC(=O)n1nnnc1NS(=O)(=O)C1CC(C)CC1C(=O)O; -44.1; -43.9
- C=C(O)n1[nH]nnc1=NS(=O)(=O)C1CC(C)CC1=C(O)O: CC(=O)n1nnnc1NS(=O)(=O)C1CC(C)CC1C(=O)O; -61.7; -62.3
- CC(Br)(C(=O)N=c1[nH]nn[nH]1)C(Cl)CN: CC(Br)(C(=O)Nc1nn[nH]n1)C(Cl)CN; -0.5; -0.3
- CC(Br)(C(O)=Nc1nnn[nH]1)C(Cl)CN: CC(Br)(C(=O)Nc1nn[nH]n1)C(Cl)CN; -0.1; -0.2
- CC(Br)(C(=O)Nc1nnn[nH]1)C(Cl)CN: CC(Br)(C(=O)Nc1nn[nH]n1)C(Cl)CN; 4.8; 4.1
- CC(Br)(C(O)=Nc1nn[nH]n1)C(Cl)CN: CC(Br)(C(=O)Nc1nn[nH]n1)C(Cl)CN; -3.9; -3.9
- CC(C#N)N1CCCC(=CO)C1: CC(C#N)N1CCCC(C=O)C1; -8.7; -8.6
- CC(C(=O)CCO)(c1nccs1)C(N=O)c1cccnc1B(O)O: CC(C(=O)CCO)(C(=NO)c1cccnc1B(O)O)c1nccs1; -20.4; -19.5
- CC(C(O)=CCO)(C(=NO)c1cccnc1B(O)O)c1nccs1: CC(C(=O)CCO)(C(=NO)c1cccnc1B(O)O)c1nccs1; -10.2; -10.5
- CC(C(=O)Nc1ccc(CN=O)cc1)n1cnc2ccccc21: CC(C(=O)Nc1ccc(C=NO)cc1)n1cnc2ccccc21; -18.4; -18.1
- CC(C(O)=Nc1ccc(CN=O)cc1)n1cnc2ccccc21: CC(C(=O)Nc1ccc(C=NO)cc1)n1cnc2ccccc21; -30.8; -30.4
- CC(C(O)=Nc1ccc(C=NO)cc1)n1cnc2ccccc21: CC(C(=O)Nc1ccc(C=NO)cc1)n1cnc2ccccc21; -12.8; -12.8
- CC(=C(O)Nc1ccc(C=NO)cc1)n1cnc2ccccc21: CC(C(=O)Nc1ccc(C=NO)cc1)n1cnc2ccccc21; -23.3; -23.1
- CC(C)(C)C(=C(c1nnns1)C(F)F)c1cccc(=N)[nH]1: CC(C)(C)C(=C(c1nnns1)C(F)F)c1cccc(N)n1; -15.2; -15.3
- CC(C)(C)C(C(C#N)Cc1c[nH]nn1)n1cncn1: CC(C)(C)C(C(C#N)Cc1cnn[nH]1)n1cncn1; 1.7; 1.9
- CC(C)(C)C(C(C#N)Cc1cn[nH]n1)n1cncn1: CC(C)(C)C(C(C#N)Cc1cnn[nH]1)n1cncn1; 1.2; 1.9